Enthalpies of isomers, calculated (isolated molecules, 298.15 K, ±0.4 kcal/mol):

C16H20

| isomer | relative enthalpy (kcal/mol) |
| --- | --- |
| Cc1ccc(/C=C/[C@H]2C[C@@H]2C2CCC2)cc1 | 0.0 |
| Cc1ccc(/C=C/[C@H]2C[C@H]2C2CCC2)cc1 | 0.4 |
| Cc1ccc(/C=C\[C@H]2C[C@@H]2C2CCC2)cc1 | 0.6 |
| Cc1ccc(/C=C\[C@H]2C[C@H]2C2CCC2)cc1 | 1.5 |

C7H14O2S

| isomer | relative enthalpy (kcal/mol) |
| --- | --- |
| C=C(C)C[C@H](CO)[S@](C)=O | 0.0 |
| C[S@](=O)[C@@H]1CC[C@H]1CCO | 2.6 |